Calculated conformers (isolated molecules, atoms numbered as in the SMILES, hydrogens last, ±0.1 kcal/mol)

CC(C)(C)C(=N)CCF

conformer: shape | ΔE (kcal/mol)
- 1: C1-C2-C5-N6 12°; C2-C5-C7-C8 -167°; C5-C7-C8-F9 178° | 0.00
- 2: C1-C2-C5-N6 127°; C2-C5-C7-C8 106°; C5-C7-C8-F9 178° | 1.36
- 3: C1-C2-C5-N6 -170°; C2-C5-C7-C8 93°; C5-C7-C8-F9 -67° | 2.36
- 4: C1-C2-C5-N6 -35°; C2-C5-C7-C8 82°; C5-C7-C8-F9 -77° | 3.21
- 5: C1-C2-C5-N6 -133°; C2-C5-C7-C8 -95°; C5-C7-C8-F9 -64° | 3.77

CC(C)(C)C(=N)Cc1ccc([N+](=O)[O-])cc1

- 1: C1-C2-C5-N6 9°; C2-C5-C7-C8 94°; C5-C7-C8-C9 53°; C10-C11-N12-O13 180° | 0.00
- 2: C1-C2-C5-N6 -134°; C2-C5-C7-C8 167°; C5-C7-C8-C9 96°; C10-C11-N12-O13 -179° | 0.08
- 3: C1-C2-C5-N6 -144°; C2-C5-C7-C8 73°; C5-C7-C8-C9 57°; C10-C11-N12-O13 -1° | 0.81
- 4: C1-C2-C5-N6 134°; C2-C5-C7-C8 89°; C5-C7-C8-C9 33°; C10-C11-N12-O13 -179° | 1.03

CC(C)(C)C(=N)Cc1cccs1

- 1: C1-C2-C5-N6 135°; C2-C5-C7-C8 -165°; C5-C7-C8-C9 -94° | 0.00
- 2: C1-C2-C5-N6 138°; C2-C5-C7-C8 -171°; C5-C7-C8-C9 88° | 0.33
- 3: C1-C2-C5-N6 135°; C2-C5-C7-C8 92°; C5-C7-C8-C9 34° | 1.27
- 4: C1-C2-C5-N6 -143°; C2-C5-C7-C8 67°; C5-C7-C8-C9 -118° | 1.49

CC(C)(C)C(=N)Cc1ccncc1

- 1: C1-C2-C5-N6 14°; C2-C5-C7-C8 -167°; C5-C7-C8-C9 -99° | 0.00
- 2: C1-C2-C5-N6 106°; C2-C5-C7-C8 169°; C5-C7-C8-C9 104° | 0.07
- 3: C1-C2-C5-N6 -129°; C2-C5-C7-C8 -94°; C5-C7-C8-C9 130° | 0.19
- 4: C1-C2-C5-N6 95°; C2-C5-C7-C8 72°; C5-C7-C8-C9 -123° | 0.98

CC(C)(C)CC(=N)C(=O)O

- 1: C1-C2-C5-C6 -65°; C2-C5-C6-N7 85°; C5-C6-C8-O9 -4°; C6-C8-O10-H23 1°; hydrogen bond O10-H···N7 1.96 Å | 0.00
- 2: C1-C2-C5-C6 -63°; C2-C5-C6-N7 1°; C5-C6-C8-O9 0°; C6-C8-O10-H23 0°; hydrogen bond O10-H···N7 1.95 Å | 2.46
- 3: C1-C2-C5-C6 175°; C2-C5-C6-N7 88°; C5-C6-C8-O9 170°; C6-C8-O10-H23 -179°; hydrogen bond N7-H···O9 2.26 Å | 2.57
- 4: C1-C2-C5-C6 -180°; C2-C5-C6-N7 0°; C5-C6-C8-O9 -180°; C6-C8-O10-H23 180°; hydrogen bond N7-H···O9 2.24 Å | 3.23
- 5: C1-C2-C5-C6 -62°; C2-C5-C6-N7 0°; C5-C6-C8-O9 0°; C6-C8-O10-H23 -180° | 3.67

CC(C)(C)CC(=N)CC#N

- 1: C1-C2-C5-C6 176°; C2-C5-C6-N7 83°; C5-C6-C8-C9 -56° | 0.00
- 2: C1-C2-C5-C6 177°; C2-C5-C6-N7 70°; C5-C6-C8-C9 43° | 0.96
- 3: C1-C2-C5-C6 -176°; C2-C5-C6-N7 -82°; C5-C6-C8-C9 -171° | 1.41
- 4: C1-C2-C5-C6 172°; C2-C5-C6-N7 82°; C5-C6-C8-C9 -61° | 1.45